**Computed reaction enthalpies from bond strengths (isolated molecules, 298.15 K, bond dissociation enthalpies in kJ/mol, from a machine-learned potential, ±2 kJ/mol)**

N#Cc1ccc(C(=O)O)nc1 + chlorine, ClCl → hydrogen chloride, Cl + N#Cc1ccc(C(=O)O)nc1Cl
Broken: H-C in N#Cc1ccc(C(=O)O)nc1 462.7, Cl-Cl in chlorine, ClCl 242.0
Formed: H-Cl in hydrogen chloride, Cl 431.1, C-Cl in N#Cc1ccc(C(=O)O)nc1Cl 390.0
ΔH = 704.7 - 821.1 = -116.4 kJ/mol